# Bonds broken and formed (computed, gas phase, 298.15 K, bond dissociation enthalpies in kcal/mol, ±0.8 kcal/mol)

O=C(O)C(=NC1(OC(F)(F)F)CCSCC1)c1ccncn1 + CCl → C + O=C(O)C(=NC1(OC(F)(F)F)CCSCC1)c1ccnc(Cl)n1; broken H-C in O=C(O)C(=NC1(OC(F)(F)F)CCSCC1)c1ccncn1 109.3, C-Cl in CCl 83.6; formed H-C in C 104.7, C-Cl in O=C(O)C(=NC1(OC(F)(F)F)CCSCC1)c1ccnc(Cl)n1 92.4; ΔH 192.9 - 197.1 = -4.2 kcal/mol